Calculated geometry (isolated molecules, Å, at the energy minimum)

**C=C[C@H]([SiH3])S/C=C/P(C)C, C7H15PSSi**

Rotational constants (GHz): 1.774, 0.305, 0.284

25
C=C[C@H]([SiH3])S/C=C/P(C)C
H 2.9858 -0.6092 -2.6274
H -0.2394 1.6198 5.0492
Si -0.6244 2.1307 3.7212
H 0.2946 1.2633 -1.9600
H -2.0670 2.4364 3.7014
C -1.1312 -0.4135 2.6923
C -0.0659 0.1439 -0.2156
C 0.2627 0.2738 -1.5072
C -0.6642 -1.6182 3.0232
H -1.3322 -2.4466 3.2071
H -0.3354 -1.5746 -4.7136
H -2.1992 -0.2567 2.5826
C -0.5456 -0.8741 -3.9053
H -0.4597 0.1437 -4.2890
C -0.2665 0.7797 2.4494
H 2.0534 0.4041 -3.7485
P 0.6245 -1.1826 -2.5194
H 0.1496 3.3435 3.3995
H 2.4124 -1.2848 -4.1538
S -0.5347 1.4895 0.7978
H 0.3981 -1.8002 3.1229
C 2.1640 -0.6022 -3.3412
H -0.1015 -0.8319 0.2582
H -1.5662 -1.0414 -3.5653
H 0.7881 0.5077 2.5414

**N#CC[C@H]1C(=O)N[C@H]1c1ccncc1, C10H9N3O**

Rotational constants (GHz): 1.029, 0.579, 0.431

23
N#CC[C@H]1C(=O)N[C@H]1c1ccncc1
H -2.0843 -1.4988 1.7567
C 0.5248 -0.5898 -2.8264
H 0.4892 -1.9495 0.9671
C 2.1761 1.3839 0.4464
N -0.5856 0.0007 -3.2768
H 1.2919 -0.7856 -3.5636
N -1.2427 -0.9472 1.7310
C 0.9044 1.4585 1.1658
C -1.5377 0.2540 -2.3777
C -0.0578 -1.0112 0.8781
H 1.3580 -0.2483 2.4083
H -2.2413 0.1758 -0.3498
H 0.1294 1.7916 0.4755
C 0.5451 0.1188 1.7845
O -1.2839 0.6684 3.4508
N 3.1848 1.2755 -0.1078
C 0.7256 -0.9473 -1.4998
H 1.6527 -1.4175 -1.2007
H 0.9869 2.2039 1.9565
H -2.4329 0.7311 -2.7549
C -0.2731 -0.6766 -0.5691
C -1.4315 -0.0580 -1.0264
C -0.7981 0.0677 2.5323

**N#CC[C@H]1C(=O)N[C@@H]1c1ccncc1, C10H9N3O**

Rotational constants (GHz): 0.999, 0.533, 0.370

23
N#CC[C@H]1C(=O)N[C@@H]1c1ccncc1
C 1.0728 -2.4715 -0.6280
C -0.3963 3.0935 0.8411
C -0.5727 0.7581 0.3530
C 1.0710 -2.7086 0.8156
N -0.7057 -0.1207 -2.0070
C -0.6975 0.5490 1.7238
H -0.7517 1.5069 3.6434
C -0.4164 2.0641 -0.0941
H -0.2805 4.1193 0.5161
H 2.0207 -2.8005 -1.0510
O 0.9667 -0.9318 -3.4626
C -0.5568 -0.4142 -0.5805
C 0.4695 -0.7063 -2.3941
H -0.3143 2.2819 -1.1477
H -1.5029 0.1714 -2.5482
H -1.2438 -1.1868 -0.2288
H 1.6611 -0.3813 -0.5623
C 0.8456 -1.0001 -0.9315
N 1.0291 -2.8468 1.9627
C -0.6595 1.6456 2.5744
N -0.5145 2.9066 2.1567
H 0.2863 -3.0788 -1.0778
H -0.8101 -0.4490 2.1269

**C#C/C=C/[C@H]1C[C@@H]1C(C)(C)C, C11H16**

Rotational constants (GHz): 2.701, 0.449, 0.435

27
C#C/C=C/[C@H]1C[C@@H]1C(C)(C)C
H -1.9046 -0.1721 -1.3854
C 1.4909 1.1968 1.5347
C -1.9153 -3.9854 0.2064
C -0.8589 0.0922 -1.3443
H 1.1782 1.9858 -1.8150
C -0.3325 -2.1804 -0.1735
C 1.6896 1.7468 -0.8827
H -0.8037 2.6857 1.3053
H 2.3440 2.5853 -0.6430
H -0.6719 3.0555 -0.4164
C 0.7077 1.5262 0.2644
H -2.2488 -2.2767 -1.0417
C -2.2693 -5.0302 0.6988
H 0.5559 3.6441 0.7117
C -0.2694 0.3927 0.0028
H -2.5717 -5.9493 1.1350
H 1.0990 -0.8898 -1.1481
C -0.1016 2.8054 0.4789
H 2.1747 2.0075 1.7900
H -0.5034 0.6497 -2.1976
H 2.3227 0.8752 -1.0483
C 0.1043 -0.8816 -0.7214
H 0.8156 1.0445 2.3779
H 2.0762 0.2860 1.4013
C -1.5268 -2.7498 -0.3886
H -0.9542 0.2298 0.8287
H 0.3732 -2.6939 0.4703